**Tautomers (computed, isolated molecules, 298.15 K, ±0.6 kcal/mol)**

tautomer A,tautomer B,ΔH (A to B) (kcal/mol),ΔG (A to B) (kcal/mol)
COCN=C(O)c1cccc(C(F)(F)F)c1,COCNC(=O)c1cccc(C(F)(F)F)c1,-10.1,-10.6
COCN=C(O)c1cccc(C)c1,COCNC(=O)c1cccc(C)c1,-10.9,-11.3